Conformers, calculated (isolated molecules, atoms numbered as in the SMILES, hydrogens last, from a machine-learned potential, ±0.1 kcal/mol)

**CC(C)[C@H](C)NC(=O)c1ccccc1**

{"conformer": "1", "shape": "C1-C2-C4-C5 -173°; C2-C4-N6-C7 -105°; C4-N6-C7-O8 1°; N6-C7-C9-C10 -26°", "energy_above_the_lowest_kcal_per_mol": 0.00}
{"conformer": "2", "shape": "C1-C2-C4-C5 -174°; C2-C4-N6-C7 -101°; C4-N6-C7-O8 1°; N6-C7-C9-C10 -155°", "energy_above_the_lowest_kcal_per_mol": 0.10}
{"conformer": "3", "shape": "C1-C2-C4-C5 -68°; C2-C4-N6-C7 -75°; C4-N6-C7-O8 -4°; N6-C7-C9-C10 23°", "energy_above_the_lowest_kcal_per_mol": 0.18}
{"conformer": "4", "shape": "C1-C2-C4-C5 -53°; C2-C4-N6-C7 -156°; C4-N6-C7-O8 5°; N6-C7-C9-C10 157°", "energy_above_the_lowest_kcal_per_mol": 0.28}
{"conformer": "5", "shape": "C1-C2-C4-C5 64°; C2-C4-N6-C7 -144°; C4-N6-C7-O8 1°; N6-C7-C9-C10 -157°", "energy_above_the_lowest_kcal_per_mol": 0.70}

**CC(C)(C)c1cnnc(/N=C/[C@]2(N)CCCSC2)c1S(N)(=O)=O**

{"conformer": "1", "shape": "C1-C2-C5-C6 104°; N8-C9-N10-C11 42°; N10-C11-C12-N13 92°; C11-C12-N13-H35 56°; C9-C19-S20-N21 -46°; C11 on C12 axial; N13 on C12 equatorial; hydrogen bond N21-H···N10 1.98 Å", "energy_above_the_lowest_kcal_per_mol": 0.00}
{"conformer": "2", "shape": "C1-C2-C5-C6 -6°; N8-C9-N10-C11 47°; N10-C11-C12-N13 -125°; C11-C12-N13-H35 60°; C9-C19-S20-N21 -58°; C11 on C12 equatorial; N13 on C12 axial; hydrogen bond N21-H···N10 2.18 Å", "energy_above_the_lowest_kcal_per_mol": 2.00}
{"conformer": "3", "shape": "C1-C2-C5-C6 111°; N8-C9-N10-C11 54°; N10-C11-C12-N13 -120°; C11-C12-N13-H35 64°; C9-C19-S20-N21 -53°; hydrogen bond N21-H···N10 2.03 Å", "energy_above_the_lowest_kcal_per_mol": 4.94}
{"conformer": "4", "shape": "C1-C2-C5-C6 109°; N8-C9-N10-C11 47°; N10-C11-C12-N13 -2°; C11-C12-N13-H35 -50°; C9-C19-S20-N21 -51°; hydrogen bond N21-H···N10 2.01 Å", "energy_above_the_lowest_kcal_per_mol": 6.63}
{"conformer": "5", "shape": "C1-C2-C5-C6 -132°; N8-C9-N10-C11 -37°; N10-C11-C12-N13 -125°; C11-C12-N13-H35 72°; C9-C19-S20-N21 -45°", "energy_above_the_lowest_kcal_per_mol": 7.20}

**CC(C)(C)c1cnnc(/N=C\[C@]2(N)CCCSC2)c1S(N)(=O)=O**

{"conformer": "1", "shape": "C1-C2-C5-C6 120°; N8-C9-N10-C11 -68°; N10-C11-C12-N13 -25°; C11-C12-N13-H35 -48°; C9-C19-S20-N21 56°; C11 on C12 axial; N13 on C12 equatorial; hydrogen bond N21-H···N10 2.01 Å", "energy_above_the_lowest_kcal_per_mol": 0.00}
{"conformer": "2", "shape": "C1-C2-C5-C6 139°; N8-C9-N10-C11 52°; N10-C11-C12-N13 -92°; C11-C12-N13-H35 69°; C9-C19-S20-N21 22°; C11 on C12 axial; N13 on C12 equatorial; hydrogen bond N13-H···N8 2.27 Å; hydrogen bond N21-H···N10 2.18 Å", "energy_above_the_lowest_kcal_per_mol": 1.39}
{"conformer": "3", "shape": "C1-C2-C5-C6 -108°; N8-C9-N10-C11 -80°; N10-C11-C12-N13 -115°; C11-C12-N13-H35 -60°; C9-C19-S20-N21 50°; C11 on C12 equatorial; N13 on C12 axial; hydrogen bond N13-H···O23 2.29 Å; hydrogen bond N21-H···N10 2.01 Å", "energy_above_the_lowest_kcal_per_mol": 2.62}
{"conformer": "4", "shape": "C1-C2-C5-C6 8°; N8-C9-N10-C11 -75°; N10-C11-C12-N13 -26°; C11-C12-N13-H35 -64°; C9-C19-S20-N21 52°; hydrogen bond N13-H···O23 2.23 Å; hydrogen bond N21-H···N10 2.00 Å", "energy_above_the_lowest_kcal_per_mol": 4.47}
{"conformer": "5", "shape": "C1-C2-C5-C6 -129°; N8-C9-N10-C11 60°; N10-C11-C12-N13 -124°; C11-C12-N13-H35 179°; C9-C19-S20-N21 -55°; C11 on C12 axial; N13 on C12 equatorial; hydrogen bond N21-H···N10 2.17 Å", "energy_above_the_lowest_kcal_per_mol": 6.67}

**CC(=O)Oc1ccc2ccc(F)cc2n1**

{"conformer": "1", "shape": "C1-C2-O4-C5 -180°; C2-O4-C5-C6 -69°", "energy_above_the_lowest_kcal_per_mol": 0.00}
{"conformer": "2", "shape": "C1-C2-O4-C5 33°; C2-O4-C5-C6 -151°", "energy_above_the_lowest_kcal_per_mol": 2.31}

**CN(C)c1cccc2cc(-c3ccccc3)[nH]c12**

{"conformer": "1", "shape": "C1-N2-C4-C5 17°; C9-C10-C11-C12 -26°", "energy_above_the_lowest_kcal_per_mol": 0.00}
{"conformer": "2", "shape": "C1-N2-C4-C5 109°; C9-C10-C11-C12 -25°", "energy_above_the_lowest_kcal_per_mol": 0.35}
{"conformer": "3", "shape": "C1-N2-C4-C5 -18°; C9-C10-C11-C12 -9°", "energy_above_the_lowest_kcal_per_mol": 0.50}
{"conformer": "4", "shape": "C1-N2-C4-C5 -74°; C9-C10-C11-C12 26°", "energy_above_the_lowest_kcal_per_mol": 4.34}

**C1CC[C@]23CCCC[C@H]2CCS[C@H]3OC1**

{"conformer": "1", "shape": "C3 on C4 axial; C13 on C4 equatorial; C10 on C9 axial; C3 on C4 equatorial; C5 on C4 axial; C8 on C9 equatorial; O14 on C13 equatorial", "energy_above_the_lowest_kcal_per_mol": 0.00}
{"conformer": "2", "shape": "differs in other angles", "energy_above_the_lowest_kcal_per_mol": 5.62}
{"conformer": "3", "shape": "differs in other angles", "energy_above_the_lowest_kcal_per_mol": 7.39}